## Geometry and vibrations (calculated, gas phase, Å, at the energy minimum)

### CC(C)(CC#N)S(C)(=O)=O, C6H11NO2S

21
CC(C)(CC#N)S(C)(=O)=O C6H11NO2S
S -0.89 -0.59 1.11
H 1.73 -1.32 0.18
O -0.09 -1.30 2.07
H 1.97 -0.25 -1.21
H 0.72 -1.49 -1.26
O -1.84 0.39 1.57
H 1.49 0.74 1.67
H -1.08 -2.51 -0.25
N 2.69 2.62 -0.55
H -2.44 -2.26 0.87
C -0.55 0.94 -1.13
C 1.94 2.03 0.09
C 0.24 0.24 -0.04
H 0.24 1.94 1.31
C 0.97 1.26 0.87
H -2.35 -1.28 -0.62
H -1.30 1.61 -0.70
C -1.77 -1.78 0.15
C 1.23 -0.77 -0.61
H -1.05 0.23 -1.78
H 0.13 1.53 -1.74

Harmonic vibrations (cm^-1): 49, 74, 124, 188, 211, 228, 247, 250, 285, 314, 318, 340, 372, 374, 451, 466, 506, 547, 690, 772, 823, 915, 959, 968, 970, 973, 1005, 1042, 1157, 1168, 1203, 1250, 1312, 1346, 1350, 1365, 1410, 1429, 1462, 1464, 1482, 1495, 1503, 1514, 1521, 2298, 3046, 3048, 3068, 3069, 3121, 3122, 3125, 3140, 3141, 3169, 3189
Zero-point energy: 106.4 kcal/mol
Entropy at 298.15 K (vibrations below 60 cm^-1 counted as 60): 436.6 J/(mol K)
Rotational constants (GHz): 2.196, 0.783, 0.763

### C[C@H](O[Si](C)(C)C)c1cc(NC(=O)c2ccno2)ncn1, C13H18N4O3Si

39
C[C@H](O[Si](C)(C)C)c1cc(NC(=O)c2ccno2)ncn1 C13H18N4O3Si
C -0.49 2.69 1.32
H 1.29 -1.87 4.09
H -0.18 2.09 3.25
C 0.70 -0.04 0.87
H 3.21 -2.90 -1.38
H 3.50 -1.35 -0.58
H -0.13 -4.20 -2.30
H -1.17 -3.65 -3.61
H -1.63 -2.39 -0.24
H -2.73 -1.97 -1.56
H 1.01 -3.07 -0.29
C 3.00 -2.31 -0.49
H -1.47 -0.53 -4.13
H 0.53 0.48 -0.05
C -1.79 -1.70 -1.06
Si -0.38 -1.73 -2.28
H -1.92 -0.70 -0.64
C -0.26 -3.42 -3.05
C -1.51 5.05 1.22
H -1.58 5.20 0.16
O 1.05 -1.38 -1.50
N -1.62 5.39 3.45
C -1.86 5.92 2.28
H -2.29 6.91 2.24
H -0.59 0.58 -3.08
N 1.39 -2.01 2.04
H 0.29 -0.41 -4.25
O -0.46 2.49 0.12
C -0.56 -0.40 -3.56
C 1.12 -1.35 3.16
C 0.43 0.53 2.11
H 3.37 -2.83 0.39
C 1.18 -1.34 0.90
O -1.08 4.14 3.19
C 1.50 -2.09 -0.37
C -1.02 3.96 1.86
N -0.07 1.82 2.29
H 0.58 -3.47 -3.75
N 0.65 -0.11 3.26

Harmonic vibrations (cm^-1): 14, 21, 23, 33, 50, 70, 88, 99, 120, 142, 145, 159, 173, 179, 189, 193, 211, 230, 249, 254, 261, 288, 312, 327, 372, 408, 442, 485, 501, 592, 605, 624, 629, 634, 668, 674, 693, 700, 703, 764, 765, 772, 782, 801, 807, 840, 866, 868, 872, 884, 920, 924, 927, 937, 948, 995, 1003, 1006, 1016, 1038, 1070, 1133, 1149, 1157, 1191, 1227, 1244, 1264, 1290, 1291, 1293, 1298, 1328, 1350, 1365, 1385, 1402, 1426, 1455, 1458, 1460, 1467, 1469, 1477, 1481, 1497, 1501, 1506, 1555, 1609, 1634, 1654, 1758, 3000, 3023, 3026, 3031, 3048, 3103, 3107, 3112, 3113, 3115, 3120, 3132, 3144, 3191, 3259, 3279, 3297, 3585
Zero-point energy: 191.3 kcal/mol
Entropy at 298.15 K (vibrations below 60 cm^-1 counted as 60): 656.6 J/(mol K)
Rotational constants (GHz): 0.472, 0.148, 0.121